# Reaction enthalpies from bond strengths, computed (gas phase, 298.15 K, bond dissociation enthalpies in kJ/mol, ±2 kJ/mol)

CC(C)(C)CC=CBr + ClCl (chlorine) -> ClC=CBr + CC(C)(C)CCl
Broken: C-C in CC(C)(C)CC=CBr 424.3, Cl-Cl in ClCl (chlorine) 242.0
Formed: C-Cl in ClC=CBr 387.0, C-Cl in CC(C)(C)CCl 360.1
ΔH = 666.3 - 747.1 = -80.8 kJ/mol

CC(C)(C)CC=CC(F)(F)F + C (methane) -> CCC=CC(F)(F)F + CC(C)C (isobutane)
Broken: C-C in CC(C)(C)CC=CC(F)(F)F 306.6, C-H in C (methane) 438.0
Formed: C-C in CCC=CC(F)(F)F 318.8, C-H in CC(C)C (isobutane) 404.9
ΔH = 744.6 - 723.7 = 20.9 kJ/mol